Computed conformers (isolated molecules, atoms numbered as in the SMILES, hydrogens last, from a machine-learned potential, ±0.1 kcal/mol)

CO[C@@H]1C[C@@H](C)CCC1=O:

{"conformer": "1", "shape": "C1-O2-C3-C4 -174°", "delta_e_kcal_per_mol": 0.00}
{"conformer": "2", "shape": "C1-O2-C3-C4 -75°", "delta_e_kcal_per_mol": 1.65}
{"conformer": "3", "shape": "C1-O2-C3-C4 -165°", "delta_e_kcal_per_mol": 4.66}
{"conformer": "4", "shape": "C1-O2-C3-C4 -163°", "delta_e_kcal_per_mol": 4.96}

CO[C@@H]1C[C@H](C2CC2)CCC1=O:

{"conformer": "1", "shape": "C1-O2-C3-C4 -165°; C4-C5-C6-C7 154°", "delta_e_kcal_per_mol": 0.00}
{"conformer": "2", "shape": "C1-O2-C3-C4 -166°; C4-C5-C6-C7 29°", "delta_e_kcal_per_mol": 1.59}
{"conformer": "3", "shape": "C1-O2-C3-C4 -165°; C4-C5-C6-C7 -78°", "delta_e_kcal_per_mol": 1.74}
{"conformer": "4", "shape": "C1-O2-C3-C4 56°; C4-C5-C6-C7 83°", "delta_e_kcal_per_mol": 2.00}
{"conformer": "5", "shape": "C1-O2-C3-C4 -76°; C4-C5-C6-C7 153°", "delta_e_kcal_per_mol": 2.59}

CO[C@@H]1C[C@@H](C=O)CCC1=O:

{"conformer": "1", "shape": "C1-O2-C3-C4 -173°; C4-C5-C6-O7 124°", "delta_e_kcal_per_mol": 0.00}
{"conformer": "2", "shape": "C1-O2-C3-C4 -172°; C4-C5-C6-O7 2°", "delta_e_kcal_per_mol": 0.04}
{"conformer": "3", "shape": "C1-O2-C3-C4 -167°; C4-C5-C6-O7 131°", "delta_e_kcal_per_mol": 0.55}
{"conformer": "4", "shape": "C1-O2-C3-C4 -164°; C4-C5-C6-O7 -1°", "delta_e_kcal_per_mol": 0.77}
{"conformer": "5", "shape": "C1-O2-C3-C4 -172°; C4-C5-C6-O7 -124°", "delta_e_kcal_per_mol": 0.97}

CO[C@@H]1C[C@@H](Cl)CCC1=O:

{"conformer": "1", "shape": "C1-O2-C3-C4 -172°", "delta_e_kcal_per_mol": 0.00}
{"conformer": "2", "shape": "C1-O2-C3-C4 -164°", "delta_e_kcal_per_mol": 0.14}
{"conformer": "3", "shape": "C1-O2-C3-C4 -79°", "delta_e_kcal_per_mol": 1.63}
{"conformer": "4", "shape": "C1-O2-C3-C4 58°", "delta_e_kcal_per_mol": 2.58}
{"conformer": "5", "shape": "C1-O2-C3-C4 -82°", "delta_e_kcal_per_mol": 2.80}

CO[C@@H]1C[C@H](Cl)CCC1=O:

{"conformer": "1", "shape": "C1-O2-C3-C4 -164°", "delta_e_kcal_per_mol": 0.00}
{"conformer": "2", "shape": "C1-O2-C3-C4 -170°", "delta_e_kcal_per_mol": 1.81}
{"conformer": "3", "shape": "C1-O2-C3-C4 56°", "delta_e_kcal_per_mol": 1.89}
{"conformer": "4", "shape": "C1-O2-C3-C4 -77°", "delta_e_kcal_per_mol": 2.48}
{"conformer": "5", "shape": "C1-O2-C3-C4 -68°", "delta_e_kcal_per_mol": 2.59}

CO[C@@H]1C[C@@H](F)CCC1=O:

{"conformer": "1", "shape": "C1-O2-C3-C4 -164°", "delta_e_kcal_per_mol": 0.00}
{"conformer": "2", "shape": "C1-O2-C3-C4 -171°", "delta_e_kcal_per_mol": 0.37}
{"conformer": "3", "shape": "C1-O2-C3-C4 -79°", "delta_e_kcal_per_mol": 2.08}
{"conformer": "4", "shape": "C1-O2-C3-C4 57°", "delta_e_kcal_per_mol": 2.37}
{"conformer": "5", "shape": "C1-O2-C3-C4 -168°", "delta_e_kcal_per_mol": 3.54}